Calculated isomers (isolated molecules, 298.15 K, ±1.1 kJ/mol)

C7H10ClNO

isomer                  enthalpy above the lowest of these (kJ/mol)
C=C/C=C(\C(=O)Cl)N(C)C  2.2
C=C/C=C(/C(=O)Cl)N(C)C  0.0

C8H7ClO2S

isomer                 enthalpy above the lowest of these (kJ/mol)
O=C(/C=C\c1cccs1)OCCl  17.2
O=C(/C=C/c1cccs1)OCCl  0.0

C14H21N5O3

isomer                                                       enthalpy above the lowest of these (kJ/mol)
CC(=O)N[C@@H]1CCC[C@H]([C@@H](C)c2nncc([N+](=O)[O-])n2)CC1   4.5
CC(=O)N[C@@H]1CCC[C@H]([C@H](C)c2nncc([N+](=O)[O-])n2)CC1    3.8
CC(=O)N[C@@H]1CCC[C@@H]([C@H](C)c2nncc([N+](=O)[O-])n2)CC1   2.4
CC(=O)N[C@@H]1CCC[C@@H]([C@@H](C)c2nncc([N+](=O)[O-])n2)CC1  0.0

C16H30N4O

isomer                                                   enthalpy above the lowest of these (kJ/mol)
C1CN[C@@H]2CCC[C@@]2(NC[C@@H]2N[C@H]3CCN[C@@H]3CCO2)C1   23.9
C1CN[C@@H]2CCC[C@@]2(NC[C@@H]2N[C@@H]3CCN[C@@H]3CCO2)C1  16.9
C1CN[C@@H]2CCC[C@@]2(NC[C@@H]2N[C@H]3CCN[C@H]3CCO2)C1    11.8
C1CN[C@@H]2CCC[C@@]2(NC[C@H]2N[C@@H]3CCN[C@H]3CCO2)C1    0.0

C15H17ClN6O2

isomer                                                     enthalpy above the lowest of these (kJ/mol)
C=Cc1c([C@@](O)(Cl)c2ccn[nH]2)nc([C@H](C)c2cn[nH]c2)n1CO   7.3
C=Cc1c([C@@](O)(Cl)c2ccn[nH]2)nc([C@@H](C)c2cn[nH]c2)n1CO  0.0

C13H18N4O3

isomer                                           enthalpy above the lowest of these (kJ/mol)
CC(C)(C[N+](=O)[O-])c1ncnc2c1C[C@@H](/C=N\O)CC2  2.9
CC(C)(C[N+](=O)[O-])c1ncnc2c1C[C@@H](/C=N/O)CC2  0.0

C10H16O

isomer                                enthalpy above the lowest of these (kJ/mol)
C1C[C@@H]2C[C@@H]3CCO[C@H]3[C@H]2C1   94.5
C1C[C@@H]2C[C@H]3CCO[C@@H]3[C@H]2C1   58.9
C1C[C@@H]2C[C@@H]3CCO[C@H]3[C@@H]2C1  10.9
C1C[C@@H]2C[C@@H]3CCO[C@@H]3[C@H]2C1  0.0

C7H9N5O

isomer                           enthalpy above the lowest of these (kJ/mol)
C=C[C@@H]1C[C@H]1NC(=O)n1ncnn1   0.2
C=C[C@@H]1C[C@@H]1NC(=O)n1ncnn1  0.0